Bonds broken and formed, computed (isolated molecules, 298.15 K, bond dissociation enthalpies in kJ/mol, from a machine-learned potential, ±1.8 kJ/mol)

C=CC=NCl + water (O) -> C=CC=NO + hydrogen chloride (Cl)
Broken: N-Cl in C=CC=NCl 233, O-H in water (O) 496
Formed: N-O in C=CC=NO 265, Cl-H in hydrogen chloride (Cl) 431
ΔH = 729 - 696 = 33 kJ/mol

C=CC=NF + ammonia (N) -> C=CC=NN + hydrogen fluoride (F)
Broken: N-F in C=CC=NF 287, N-H in ammonia (N) 449
Formed: N-N in C=CC=NN 268, F-H in hydrogen fluoride (F) 570
ΔH = 736 - 838 = -102 kJ/mol